# Calculated reaction energies (isolated molecules, 298.15 K, ±3 kJ/mol)

| reaction | heat of reaction (kJ/mol) |
| --- | --- |
| CN(C)C1CNCCO1 + ClCl -> CN(CCl)C1CNCCO1 + Cl | -140.2 |
| CN(C)C1CNCCO1 + ClCl -> CN(C)C1CNC(Cl)CO1 + Cl | -130.5 |